Enthalpies of isomers (calculated, gas phase, 298.15 K, from a machine-learned potential, ±0.3 kcal/mol)

C15H23OPS

isomer: enthalpy above the lowest of these (kcal/mol)
CP(C)[C@@H]1CCCC[C@@H]1Oc1csc2c1CCC2: 0.0
CP(C)[C@@H]1CCCC[C@H]1Oc1csc2c1CCC2: 0.5

C11H13BrN4

CN/C=C/[C@H]1[C@H](Br)C[C@@H]1C#Cc1cn[nH]n1: 0.0
CN/C=C/[C@@H]1[C@@H](Br)C[C@@H]1C#Cc1cn[nH]n1: 0.2
CN/C=C/[C@@H]1[C@H](Br)C[C@@H]1C#Cc1cn[nH]n1: 2.3
CN/C=C\[C@@H]1[C@H](Br)C[C@@H]1C#Cc1cn[nH]n1: 3.1

C7H11FO

C=CO[C@@H](/C=C/C)CF: 0.0
C=CO[C@@H](/C=C\C)CF: 1.3